Conformers (calculated, isolated molecules, atoms numbered as in the SMILES, hydrogens last, ±0.1 kcal/mol):

CC(=O)c1cc([N+](=O)[O-])ccn1

conformer: shape, energy above the lowest (kcal/mol)
1: C1-C2-C4-C5 -180°; C5-C6-N7-O8 180°, 0.00
2: C1-C2-C4-C5 1°; C5-C6-N7-O8 180°, 5.24

CC(=O)OCSCC(N)=O

1: C1-C2-O4-C5 179°; C2-O4-C5-S6 -94°; O4-C5-S6-C7 87°; C5-S6-C7-C8 70°; S6-C7-C8-N9 -94°; hydrogen bond N9-H···O3 2.02 Å, 0.00
2: C1-C2-O4-C5 178°; C2-O4-C5-S6 -79°; O4-C5-S6-C7 -49°; C5-S6-C7-C8 80°; S6-C7-C8-N9 27°, 0.70
3: C1-C2-O4-C5 -175°; C2-O4-C5-S6 114°; O4-C5-S6-C7 -58°; C5-S6-C7-C8 79°; S6-C7-C8-N9 37°, 1.16
4: C1-C2-O4-C5 -177°; C2-O4-C5-S6 80°; O4-C5-S6-C7 -163°; C5-S6-C7-C8 70°; S6-C7-C8-N9 9°; hydrogen bond N9-H···O3 2.14 Å, 2.13
5: C1-C2-O4-C5 -178°; C2-O4-C5-S6 -177°; O4-C5-S6-C7 -67°; C5-S6-C7-C8 -66°; S6-C7-C8-N9 -32°, 2.30

O=C1OC[C@@H]1B(O)O

1: C4-C5-B6-O7 49°; C5-B6-O7-H12 180°; C5-B6-O8-H13 5°, 0.00
2: C4-C5-B6-O7 -130°; C5-B6-O7-H12 5°; C5-B6-O8-H13 0°, 3.43

ON[C@@H]1CCCC[C@@H]2CCSCCC[C@@H]2C1

1: H17-O1-N2-C3 127°; O1-N2-C3-C4 -76°, 0.00
2: H17-O1-N2-C3 124°; O1-N2-C3-C4 -73°, 0.71
3: H17-O1-N2-C3 125°; O1-N2-C3-C4 179°, 1.39
4: H17-O1-N2-C3 -125°; O1-N2-C3-C4 -161°, 2.34
5: H17-O1-N2-C3 126°; O1-N2-C3-C4 -72°, 2.36

ON[C@@H]1CCCC[C@@H]2CCSCCC[C@H]2C1

1: H17-O1-N2-C3 125°; O1-N2-C3-C4 -73°, 0.00
2: H17-O1-N2-C3 124°; O1-N2-C3-C4 179°, 0.37
3: H17-O1-N2-C3 125°; O1-N2-C3-C4 58°, 1.07
4: H17-O1-N2-C3 -123°; O1-N2-C3-C4 -58°, 2.11
5: H17-O1-N2-C3 -124°; O1-N2-C3-C4 69°, 2.57

ON[C@@H]1CCCC[C@H]2CCSCCC[C@@H]2C1

1: H17-O1-N2-C3 -128°; O1-N2-C3-C4 -165°, 0.00
2: H17-O1-N2-C3 -124°; O1-N2-C3-C4 -53°, 0.82
3: H17-O1-N2-C3 123°; O1-N2-C3-C4 -179°, 1.15
4: H17-O1-N2-C3 128°; O1-N2-C3-C4 -71°, 1.75